**Calculated conformers (gas phase, atoms numbered as in the SMILES, hydrogens last, from a machine-learned potential, ±0.004 eV)**

**O=C[C@H](CC(=O)O)Cc1ccccc1**

conformer: shape, relative energy (eV)
- 1: O1-C2-C3-C4 -3°; C2-C3-C4-C5 169°; C3-C4-C5-O6 -10°; C4-C5-O7-H19 178°; C2-C3-C8-C9 77°, 0.000
- 2: O1-C2-C3-C4 -12°; C2-C3-C4-C5 -63°; C3-C4-C5-O6 -12°; C4-C5-O7-H19 180°; C2-C3-C8-C9 -178°, 0.007
- 3: O1-C2-C3-C4 -3°; C2-C3-C4-C5 148°; C3-C4-C5-O6 -30°; C4-C5-O7-H19 178°; C2-C3-C8-C9 -176°, 0.028
- 4: O1-C2-C3-C4 154°; C2-C3-C4-C5 -61°; C3-C4-C5-O6 17°; C4-C5-O7-H19 -178°; C2-C3-C8-C9 -175°, 0.035
- 5: O1-C2-C3-C4 -5°; C2-C3-C4-C5 171°; C3-C4-C5-O6 113°; C4-C5-O7-H19 180°; C2-C3-C8-C9 63°, 0.036

**O=C[C@H](CC(F)(F)F)C(F)(F)F**

- 1: O1-C2-C3-C4 8°; C2-C3-C4-C5 91°; C3-C4-C5-F6 -175°; C2-C3-C9-F10 65°, 0.000
- 2: O1-C2-C3-C4 -134°; C2-C3-C4-C5 68°; C3-C4-C5-F6 -62°; C2-C3-C9-F10 63°, 0.046
- 3: O1-C2-C3-C4 -37°; C2-C3-C4-C5 -72°; C3-C4-C5-F6 -76°; C2-C3-C9-F10 -63°, 0.104

**O=C[C@H](CC(F)(F)F)c1ccc(C(F)(F)F)cc1**

- 1: O1-C2-C3-C4 3°; C2-C3-C4-C5 169°; C3-C4-C5-F6 -174°; C2-C3-C9-C10 -122°; C11-C12-C13-F14 -151°, 0.000
- 2: O1-C2-C3-C4 23°; C2-C3-C4-C5 83°; C3-C4-C5-F6 -55°; C2-C3-C9-C10 -124°; C11-C12-C13-F14 -90°, 0.025
- 3: O1-C2-C3-C4 -136°; C2-C3-C4-C5 71°; C3-C4-C5-F6 -61°; C2-C3-C9-C10 -97°; C11-C12-C13-F14 -28°, 0.091
- 4: O1-C2-C3-C4 -15°; C2-C3-C4-C5 -81°; C3-C4-C5-F6 -73°; C2-C3-C9-C10 -142°; C11-C12-C13-F14 167°, 0.118

**O=C[C@H](CC(F)(F)F)c1ccncc1**

- 1: O1-C2-C3-C4 4°; C2-C3-C4-C5 167°; C3-C4-C5-F6 -55°; C2-C3-C9-C10 -122°, 0.000
- 2: O1-C2-C3-C4 23°; C2-C3-C4-C5 83°; C3-C4-C5-F6 -176°; C2-C3-C9-C10 -126°, 0.022
- 3: O1-C2-C3-C4 -137°; C2-C3-C4-C5 71°; C3-C4-C5-F6 -61°; C2-C3-C9-C10 -90°, 0.081
- 4: O1-C2-C3-C4 -81°; C2-C3-C4-C5 170°; C3-C4-C5-F6 67°; C2-C3-C9-C10 -116°, 0.104
- 5: O1-C2-C3-C4 -17°; C2-C3-C4-C5 -80°; C3-C4-C5-F6 -74°; C2-C3-C9-C10 39°, 0.116